**Computed effects of one substituent (isolated molecules, 298.15 K, from a machine-learned potential, ±0.02 eV)**

Bond dissociation enthalpy

substituent,molecule,product,bond dissociation enthalpy (eV)
tert-butyl,CC(C)(C)c1cccc(C(=O)OCN)c1,CC(C)(C)c1c[c]cc(C(=O)OCN)c1 + [H],4.884
aminomethyl,NCOC(=O)c1cccc(CN)c1,NCOC(=O)c1c[c]cc(CN)c1 + [H],4.892
acetoxy,CC(=O)Oc1cccc(C(=O)OCN)c1,CC(=O)Oc1c[c]cc(C(=O)OCN)c1 + [H],4.908
carboxy,NCOC(=O)c1cccc(C(=O)O)c1,NCOC(=O)c1c[c]cc(C(=O)O)c1 + [H],4.915
trifluoromethyl,NCOC(=O)c1cccc(C(F)(F)F)c1,NCOC(=O)c1c[c]cc(C(F)(F)F)c1 + [H],4.926

Proton affinity

substituent,molecule,product,proton affinity (eV)
cyano,N#Cc1cnc(C=O)cn1,N#Cc1cnc(C=O)c[nH+]1,8.337
nitro,O=Cc1cnc([N+](=O)[O-])cn1,O=Cc1c[nH+]c([N+](=O)[O-])cn1,8.347
fluoro,O=Cc1cnc(F)cn1,O=Cc1c[nH+]c(F)cn1,8.403
chloro,O=Cc1cnc(Cl)cn1,O=Cc1c[nH+]c(Cl)cn1,8.640
mercapto,O=Cc1cnc(S)cn1,O=Cc1c[nH+]c(S)cn1,8.853

substituent,molecule,product,proton affinity (eV)
trifluoromethoxy,O=C1CC(OC(F)(F)F)CO1,[OH+]=C1CC(OC(F)(F)F)CO1,8.411
fluoro,O=C1CC(F)CO1,[OH+]=C1CC(F)CO1,8.454
mercapto,O=C1CC(S)CO1,[OH+]=C1CC(S)CO1,8.577
4-(trifluoromethyl)phenyl,O=C1CC(c2ccc(C(F)(F)F)cc2)CO1,[OH+]=C1CC(c2ccc(C(F)(F)F)cc2)CO1,8.619
hydroxymethyl,O=C1CC(CO)CO1,OCC1COC(=[OH+])C1,8.847